**Reaction energies (calculated, gas phase, 298.15 K, ±4 kJ/mol)**

reaction: type; ΔH (kJ/mol)
CC(C)c1cccc(C(=O)OCC#N)c1 + ClCl ⇌ CC(C)c1cccc(C(=O)OC(Cl)C#N)c1 + Cl: chlorination of a saturated carbon; -102
CC(C)c1cccc(C(=O)OCC#N)c1 + ClCl ⇌ CC(CCl)c1cccc(C(=O)OCC#N)c1 + Cl: chlorination of a saturated carbon; -118
CC(C)c1cccc(C(=O)OCC(C)(C)C)c1 + ClCl ⇌ CC(C)c1cccc(C(=O)OCC(C)(C)C)c1Cl + Cl: chlorination of the aromatic ring; -100
CC(C)c1cccc(C(=O)OCC(C)(C)C)c1 + O ⇌ CC(C)(C)CO + CC(C)c1cccc(C(=O)O)c1: hydrolysis of the C(=O)-O bond; 22
CC(C)c1cccc(C(=O)OCC2CC2)c1 + [H][H] ⇌ CC(C)COC(=O)c1cccc(C(C)C)c1: opening of the three-membered ring with hydrogen; -159
CC(C)c1cccc(C(=O)OCC2CC2)c1 + O[N+](=O)[O-] ⇌ CC(C)c1ccc([N+](=O)[O-])c(C(=O)OCC2CC2)c1 + O: nitration of the aromatic ring with nitric acid; -104
CC(C)c1cccc(C(=O)OCCl)c1 + O[N+](=O)[O-] ⇌ CC(C)c1cc(C(=O)OCCl)ccc1[N+](=O)[O-] + O: nitration of the aromatic ring with nitric acid; -110
CC(C)c1cccc(C(=O)OCCl)c1 + ClCl ⇌ CC(C)c1cc(Cl)cc(C(=O)OCCl)c1 + Cl: chlorination of the aromatic ring; -121
CC(C)c1cccc(C(=O)OCF)c1 + ClCl ⇌ CC(C)(Cl)c1cccc(C(=O)OCF)c1 + Cl: chlorination of a saturated carbon; -130
CC(C)c1cccc(C(=O)OCF)c1 + ClCl ⇌ CC(C)c1cc(C(=O)OCF)ccc1Cl + Cl: chlorination of the aromatic ring; -122
CC(C)c1cccc(C(=O)OCN(C)C)c1 + O ⇌ CC(C)c1cccc(C(=O)O)c1 + CN(C)CO: hydrolysis of the C(=O)-O bond; 19
CC(C)c1cccc(C(=O)OCN(C)C)c1 + ClCl ⇌ CC(C)c1ccc(Cl)c(C(=O)OCN(C)C)c1 + Cl: chlorination of the aromatic ring; -103
CC(C)c1cccc(C(=O)OCN)c1 + ClCl ⇌ CC(C)c1cc(C(=O)OCN)ccc1Cl + Cl: chlorination of the aromatic ring; -121
CC(C)c1cccc(C(=O)OCN)c1 + ClCl ⇌ CC(C)c1ccc(Cl)c(C(=O)OCN)c1 + Cl: chlorination of the aromatic ring; -102
CC(C)c1cccc(C(=O)OCS)c1 + ClCl ⇌ CC(C)c1cc(C(=O)OCS)ccc1Cl + Cl: chlorination of the aromatic ring; -121
CC(C)c1cccc(C(=O)OCS)c1 + C ⇌ CCC + Cc1cccc(C(=O)OCS)c1: exchange of groups with methane; 16